Geometry (calculated, gas phase, Å, at the energy minimum):

30
C12H15NOS
H 2.614 -3.342 -0.474
C -1.205 1.462 2.464
C -1.195 -1.362 -0.810
H 3.281 -3.658 -2.103
C -0.333 2.553 2.455
S 1.482 -2.144 -2.206
H 2.143 -0.369 -0.688
H -1.323 3.644 3.852
C 0.041 -0.601 -0.445
H -1.787 -0.365 1.532
N -0.413 3.537 3.438
H -1.976 1.402 3.222
C 2.914 -2.895 -1.420
H -2.058 -2.377 -2.587
C -1.635 -1.444 -2.247
C 0.770 1.599 0.529
H 3.673 -2.129 -1.272
C 0.654 2.610 1.468
C 1.243 -0.911 -0.960
H 1.526 1.682 -0.240
O 1.998 -1.443 -3.410
H -2.327 0.460 -1.349
H -1.381 -2.244 -0.210
C -2.415 -0.613 -1.270
C -0.092 0.497 0.535
H -1.035 -0.923 -2.978
H -0.019 4.424 3.174
H -3.381 -0.970 -0.946
H 1.327 3.457 1.434
C -1.091 0.462 1.512
SMILES: C[S@](=O)/C=C(/c1ccc(N)cc1)C1CC1

30
C12H15NOS
H -0.776 0.012 2.185
C 2.220 -1.870 0.665
H 3.578 -3.112 2.471
H 0.395 3.424 -2.075
H -2.444 -1.114 0.190
H 3.053 -2.410 0.234
C 1.298 -1.253 -0.167
H 2.704 -2.627 3.803
C -0.471 0.794 -1.619
H -3.116 1.432 -1.449
H 0.869 -1.057 3.660
C 0.064 -0.513 1.751
C -2.887 0.978 0.706
C -3.339 0.693 -0.696
H 0.106 2.584 -3.639
N 3.040 -2.372 2.890
C -0.791 0.089 -0.519
O 1.605 0.279 -3.184
H -4.278 0.180 -0.830
C 2.082 -1.807 2.052
H 1.742 3.153 -3.217
H -1.233 1.143 -2.306
C 0.989 -1.118 2.586
H -3.516 0.671 1.527
C -2.209 -0.102 -0.112
H 1.416 -1.339 -1.240
C 0.810 2.754 -2.826
C 0.210 -0.551 0.360
H -2.322 1.885 0.866
S 1.201 1.174 -2.066
SMILES: C[S@](=O)/C=C(\c1ccc(N)cc1)C1CC1

21
C5H10N4O2
N -0.980 -2.445 0.660
C 1.914 -1.109 -0.175
N -2.146 -2.086 -1.125
H 0.338 -0.476 1.178
C 0.710 -0.280 0.170
O 0.987 1.045 -0.030
C 0.489 3.339 0.312
C 0.003 1.927 0.510
C -1.108 -1.666 -0.388
N -1.987 -3.364 0.543
H -2.513 -1.729 -1.988
H -0.132 1.699 1.572
H 1.676 -2.166 -0.088
O -0.390 -0.620 -0.744
H -0.237 4.043 0.717
H 1.440 3.491 0.816
N -2.687 -3.166 -0.513
H 2.722 -0.869 0.512
H -0.949 1.764 0.001
H 0.621 3.549 -0.748
H 2.229 -0.879 -1.190
SMILES: CCO[C@H](C)Oc1nnn[nH]1

42
C13H20F4NO2PS
H -0.292 1.582 -0.560
H -0.201 2.523 4.452
C 1.169 -1.809 -3.491
H 1.747 -0.982 -3.905
H 0.746 2.166 1.573
N -1.497 0.259 -1.669
H -2.906 1.488 1.820
H 1.116 -2.943 -1.652
H -3.453 0.989 -1.711
C -0.776 -0.981 -1.871
H -1.972 1.488 -0.063
H -3.117 -0.116 2.552
H -2.713 1.262 3.564
C -0.717 -0.140 0.665
C 0.639 -0.858 -1.329
H -1.290 -1.821 -1.378
C 0.477 2.629 3.604
H 1.401 -2.712 -4.047
F 1.625 1.964 3.913
H 3.351 -0.881 -1.938
O 2.355 0.858 0.122
C 1.452 -1.961 -1.998
F 3.601 -2.786 -2.468
C -0.071 2.132 2.295
H -3.149 -0.401 -2.751
H -0.844 2.824 1.958
H 1.027 0.101 -1.684
C -1.122 0.892 -0.392
O 2.165 -0.425 1.947
F 3.187 -2.155 -0.419
C 1.810 -0.041 0.716
H 0.664 -1.818 0.632
C -2.540 0.807 2.588
C 2.931 -1.864 -1.726
F 0.804 3.946 3.503
H -3.318 -0.639 -1.003
S -0.609 -1.450 -3.635
H 2.864 0.173 2.246
C -2.928 0.039 -1.779
C 0.613 -0.815 0.206
P -0.751 0.405 2.445
H -1.476 -0.930 0.666
SMILES: CN1C[C@H]([P@](C)CC(F)F)[C@H](C(=O)O)[C@H]2[C@H](C(F)F)CS[C@@H]21

42
C13H20F4NO2PS
H -0.541 2.586 -1.871
F 2.775 -3.235 -2.223
H -2.463 -2.413 2.539
H -1.141 -2.698 0.671
H 2.557 -3.666 0.462
H -1.085 0.858 2.719
H -0.563 -1.242 -1.075
H -2.723 -0.295 -0.541
H -1.155 -1.893 3.621
H 0.449 -0.031 2.629
S 0.915 -2.718 1.938
F -1.015 4.887 0.405
H 2.120 2.205 -2.020
C -1.096 3.036 -1.049
O 1.956 1.806 -1.155
C 1.126 0.767 -1.355
C -0.272 4.146 -0.458
H -1.992 3.493 -1.474
C -1.877 -1.555 2.866
H 1.511 -1.797 -2.780
F 0.137 4.989 -1.451
C -2.426 0.617 -1.053
C 2.076 -2.111 -1.906
H 0.623 3.817 0.068
C 1.226 -2.390 -0.688
H 0.657 -3.289 -0.939
H -2.546 -0.830 3.325
N -1.229 -0.945 1.717
C -0.112 0.997 0.804
C 0.789 0.077 -0.058
C 0.195 -1.317 -0.297
H 0.497 1.857 1.095
C -0.463 0.236 2.076
P -1.698 1.774 0.173
H -1.761 0.388 -1.884
H 1.728 -0.018 0.496
F 3.005 -1.144 -1.642
H -3.324 1.096 -1.445
C -0.466 -1.894 0.963
H 2.840 -1.940 0.699
O 0.689 0.487 -2.444
C 2.075 -2.697 0.544
SMILES: CN1C[C@H]([P@](C)CC(F)F)[C@H](C(=O)O)[C@H]2[C@@H](C(F)F)CS[C@H]21